## Geometry (computed, gas phase, Å, at the energy minimum)

### C[Si](C)(C)[C@@H]1C[C@@H](C[C@@H]2CCCC[C@@H]2NO)[C@@H](N)C1, C15H32N2OSi

51
C[Si](C)(C)[C@@H]1C[C@@H](C[C@@H]2CCCC[C@@H]2NO)[C@@H](N)C1 C15H32N2OSi
H -5.292 -3.187 -0.019
H 1.539 -0.234 -0.994
C -0.695 -2.553 0.188
H -0.172 -2.894 2.244
C -2.100 -3.777 1.874
H -0.109 -4.340 1.250
H 3.628 2.167 -3.417
C -2.943 -1.628 0.842
H -1.359 -0.958 -1.707
C -1.478 -0.347 -0.808
H 2.385 0.971 -3.061
H -1.076 -0.752 1.265
C -1.513 -1.280 0.413
H -0.270 1.061 -1.853
H -2.080 -4.360 2.795
Si 3.202 2.059 -0.978
H -1.181 2.627 1.844
H 1.985 2.689 -3.061
H -2.567 -4.398 1.107
H 4.144 3.843 0.464
H 4.756 3.984 -1.183
H -2.446 0.159 -0.916
H 4.805 0.820 0.452
C -0.399 0.745 -0.812
C 4.507 0.775 -0.597
H 5.401 0.926 -1.204
C 2.754 1.963 -2.794
H -3.542 -1.726 -1.085
H -3.963 -2.771 2.346
H 4.140 -0.234 -0.794
C -2.936 -2.518 2.079
C 3.868 3.763 -0.589
H 0.323 -2.288 -0.102
H 0.896 -0.218 0.639
C 0.987 0.372 -0.270
N -1.076 1.753 1.344
H -2.525 -1.936 2.909
C -0.747 2.031 -0.056
H 1.982 1.714 1.105
N -3.626 -2.309 -0.260
H 0.637 3.290 -1.094
O -5.040 -2.262 0.016
H -1.968 1.278 1.412
C 1.676 1.727 0.056
H 3.127 4.537 -0.798
C 0.570 2.798 -0.119
H -1.549 2.572 -0.576
C -0.681 -3.429 1.436
H -1.129 -3.113 -0.645
H 0.629 3.581 0.638
H -3.479 -0.696 1.074

Rotational constants (GHz): 0.689, 0.148, 0.138

### C[Si](C)(C)[C@@H]1C[C@@H](C[C@@H]2CCCC[C@H]2NO)[C@H](N)C1, C15H32N2OSi

51
C[Si](C)(C)[C@@H]1C[C@@H](C[C@@H]2CCCC[C@H]2NO)[C@H](N)C1 C15H32N2OSi
C -1.167 1.019 2.997
C 3.054 1.216 -0.459
C -1.865 0.951 -1.305
H -2.599 1.892 0.451
H 2.334 1.910 -0.900
H -2.464 -1.587 4.454
H -1.598 -2.244 3.067
H -0.558 -1.161 0.936
N -1.593 2.274 -1.854
H 4.873 0.223 -1.033
Si -2.625 -0.050 2.509
H 0.785 0.813 -2.196
C 1.643 -0.813 -1.049
H -4.246 0.981 4.081
H -2.455 2.710 -2.158
C -2.846 1.004 -0.140
H 3.535 1.746 0.364
H -3.377 -1.031 0.402
C -2.498 -1.706 3.370
H 3.054 -0.666 0.571
H -2.251 0.247 -2.059
C 2.329 -0.019 0.067
H -1.008 2.202 -2.677
C -1.226 -0.835 0.136
H 1.601 0.259 0.830
H -4.326 1.758 2.501
H 2.116 -1.634 -2.983
H 1.271 -1.749 -0.627
H 4.101 -1.870 -0.891
H -0.220 0.542 2.738
H -5.083 0.185 2.749
C 2.656 -1.190 -2.143
C -4.217 0.797 3.005
C 4.088 0.819 -1.509
H -0.232 1.073 0.019
H -1.369 -1.698 -0.519
O 2.910 -3.355 -1.249
H 3.254 -4.052 -1.811
H -0.005 -0.739 -2.417
C -0.631 0.320 -0.670
H -3.357 -2.335 3.131
H 4.195 -0.317 -3.354
N 3.633 -2.202 -1.728
C 3.442 0.023 -2.643
H -3.883 1.104 -0.460
C 0.446 -0.081 -1.665
H 2.759 0.678 -3.187
C -2.597 -0.306 0.651
H -1.196 1.990 2.500
H 4.580 1.702 -1.917
H -1.163 1.199 4.073

Rotational constants (GHz): 0.540, 0.169, 0.154